Electron affinities of radicals, calculated (gas phase, 298.15 K, ±0.02 eV)

radical: anion | electron affinity (eV)
[O]OC(=O)c1ccc(-c2ccccc2)cc1: O=C(O[O-])c1ccc(-c2ccccc2)cc1 | 2.423
[O]C(=O)c1ccc(C=O)cc1: O=Cc1ccc(C(=O)[O-])cc1 | 3.952
[O]C(=O)c1ccc([N+](=O)[O-])cc1: O=C([O-])c1ccc([N+](=O)[O-])cc1 | 4.139